Conformers (computed, gas phase, atoms numbered as in the SMILES, hydrogens last, from a machine-learned potential, ±0.4 kJ/mol):

**C/C(S)=C/c1ccc(F)cc1**

conformer	shape	ΔE (kJ/mol)
1	C1-C2-S3-H15 14°; C2-C4-C5-C6 -34°	0.0
2	C1-C2-S3-H15 180°; C2-C4-C5-C6 90°	4.2

**C/C(S)=C\c1ccc([N+](=O)[O-])cc1**

conformer	shape	ΔE (kJ/mol)
1	C1-C2-S3-H17 -32°; C2-C4-C5-C6 142°; C7-C8-N9-O10 180°	0.0
2	C1-C2-S3-H17 176°; C2-C4-C5-C6 144°; C7-C8-N9-O10 0°	0.5

**C/C(S)=C/c1ccncc1**

conformer	shape	ΔE (kJ/mol)
1	C1-C2-S3-H14 -11°; C2-C4-C5-C6 29°	0.0
2	C1-C2-S3-H14 180°; C2-C4-C5-C6 -89°	5.9

**C/C([SiH3])=C\C(F)F**

conformer	shape	ΔE (kJ/mol)
1	C2-C4-C5-F6 -122°	0.0
2	C2-C4-C5-F6 -60°	5.3

**C/C([SiH3])=C/CCO**

conformer	shape	ΔE (kJ/mol)
1	C2-C4-C5-C6 -97°; C4-C5-C6-O7 63°; C5-C6-O7-H19 -58°	0.0
2	C2-C4-C5-C6 -112°; C4-C5-C6-O7 -175°; C5-C6-O7-H19 -66°	6.2
3	C2-C4-C5-C6 -111°; C4-C5-C6-O7 -175°; C5-C6-O7-H19 -177°	6.3
4	C2-C4-C5-C6 103°; C4-C5-C6-O7 60°; C5-C6-O7-H19 -70°	6.8
5	C2-C4-C5-C6 119°; C4-C5-C6-O7 63°; C5-C6-O7-H19 -177°	6.9

**C/C([SiH3])=C\S(C)(=O)=O**

conformer	shape	ΔE (kJ/mol)
1	C2-C4-S5-C6 -78°	0.0
2	C2-C4-S5-C6 -180°	3.5